**Bonds broken and formed (computed, gas phase, 298.15 K, bond dissociation enthalpies in kJ/mol, from a machine-learned potential, ±2 kJ/mol)**

O=C(CC(=O)[N+](=O)[O-])C1CC1 + F -> O=C(F)CC(=O)[N+](=O)[O-] + C1CC1: ΔH 26 kJ/mol
  broken: C-C in O=C(CC(=O)[N+](=O)[O-])C1CC1 413, F-H in F 570
  formed: C-F in O=C(F)CC(=O)[N+](=O)[O-] 502, C-H in C1CC1 455